## Isomers of C9H18O2S, computed (gas phase, 298.15 K, from a machine-learned potential, ±0.2 kcal/mol)

isomer	ΔH relative to the lowest isomer listed (kcal/mol)
C[S@](=O)[C@@H]1CC[C@H](CCO)CC1	1.3
C[S@](=O)[C@@H]1CC[C@@H](CCO)CC1	0.0